Conformers, calculated (gas phase, atoms numbered as in the SMILES, hydrogens last, from a machine-learned potential, ±0.004 eV):

OC[C@H]1CC[C@H](B(O)O)CNC1:

conformer	shape	ΔE (eV)
1	H13-O1-C2-C3 174°; O1-C2-C3-C4 -69°; C5-C6-B7-O8 75°; C6-B7-O8-H22 -178°; C6-B7-O9-H23 2°; hydrogen bond O9-H···N11 1.90 Å	0.000
2	H13-O1-C2-C3 -178°; O1-C2-C3-C4 178°; C5-C6-B7-O8 -83°; C6-B7-O8-H22 -3°; C6-B7-O9-H23 -176°; hydrogen bond O8-H···N11 1.96 Å	0.023
3	H13-O1-C2-C3 -177°; O1-C2-C3-C4 66°; C5-C6-B7-O8 -96°; C6-B7-O8-H22 4°; C6-B7-O9-H23 2°; hydrogen bond O8-H···N11 1.97 Å	0.144
4	H13-O1-C2-C3 178°; O1-C2-C3-C4 168°; C5-C6-B7-O8 -18°; C6-B7-O8-H22 -177°; C6-B7-O9-H23 176°	0.384
5	H13-O1-C2-C3 -64°; O1-C2-C3-C4 176°; C5-C6-B7-O8 -98°; C6-B7-O8-H22 178°; C6-B7-O9-H23 -176°	0.414

OC[C@H]1CC[C@@H](B(O)O)CNC1:

conformer	shape	ΔE (eV)
1	H13-O1-C2-C3 179°; O1-C2-C3-C4 179°; C5-C6-B7-O8 178°; C6-B7-O8-H22 180°; C6-B7-O9-H23 1°	0.000
2	H13-O1-C2-C3 -179°; O1-C2-C3-C4 -60°; C5-C6-B7-O8 178°; C6-B7-O8-H22 -179°; C6-B7-O9-H23 1°	0.029
3	H13-O1-C2-C3 -177°; O1-C2-C3-C4 66°; C5-C6-B7-O8 -85°; C6-B7-O8-H22 -3°; C6-B7-O9-H23 2°	0.124
4	H13-O1-C2-C3 179°; O1-C2-C3-C4 54°; C5-C6-B7-O8 122°; C6-B7-O8-H22 178°; C6-B7-O9-H23 178°	0.171
5	H13-O1-C2-C3 61°; O1-C2-C3-C4 164°; C5-C6-B7-O8 -37°; C6-B7-O8-H22 -176°; C6-B7-O9-H23 177°	0.190

CC(C)[C@]12OCN[C@H]1CCS2:

conformer	shape	ΔE (eV)
1	C1-C2-C4-O5 180°	0.000
2	C1-C2-C4-O5 172°	0.037
3	C1-C2-C4-O5 -68°	0.069
4	C1-C2-C4-O5 -57°	0.141

CC(C)[C@]12OCN[C@@H]1CCS2:

conformer	shape	ΔE (eV)
1	C1-C2-C4-O5 65°	0.000
2	C1-C2-C4-O5 -62°	0.058
3	C1-C2-C4-O5 63°	0.148
4	C1-C2-C4-O5 -170°	0.152
5	C1-C2-C4-O5 -176°	0.298

C[C@H]1CCCC[C@H](/N=N/c2ccccc2)c2[nH]ncc21:

conformer	shape	ΔE (eV)
1	C6-C7-N8-N9 96°; N8-N9-C10-C11 -169°	0.000
2	C6-C7-N8-N9 144°; N8-N9-C10-C11 176°	0.006
3	C6-C7-N8-N9 141°; N8-N9-C10-C11 169°	0.006
4	C6-C7-N8-N9 102°; N8-N9-C10-C11 -177°	0.063
5	C6-C7-N8-N9 134°; N8-N9-C10-C11 -9°	0.096

C[C@H]1CCCC[C@@H](/N=N/c2ccccc2)c2[nH]ncc21:

conformer	shape	ΔE (eV)
1	C6-C7-N8-N9 -102°; N8-N9-C10-C11 -16°	0.000
2	C6-C7-N8-N9 -147°; N8-N9-C10-C11 -2°	0.044
3	C6-C7-N8-N9 -130°; N8-N9-C10-C11 16°	0.046
4	C6-C7-N8-N9 -135°; N8-N9-C10-C11 -177°	0.144
5	C6-C7-N8-N9 -126°; N8-N9-C10-C11 5°	0.145